Calculated vibrations of C[Si](C)(C)COCOCC#N, C7H15NO2Si (gas phase, harmonic)

Harmonic vibrations (cm^-1): 29, 56, 65, 86, 108, 138, 145, 160, 170, 188, 197, 218, 234, 241, 288, 306, 344, 432, 539, 612, 649, 680, 688, 697, 717, 719, 789, 824, 868, 884, 887, 911, 946, 968, 1032, 1118, 1166, 1190, 1247, 1287, 1291, 1296, 1299, 1323, 1351, 1397, 1437, 1457, 1462, 1462, 1468, 1471, 1479, 1480, 1487, 1513, 2296, 2985, 3027, 3027, 3028, 3030, 3042, 3055, 3093, 3108, 3110, 3112, 3113, 3114, 3118, 3124
Zero-point energy: 5.820 eV
Entropy at 298.15 K (vibrations below 60 cm^-1 counted as 60): 514.2 J/(mol K)
Rotational constants (GHz): 1.439, 0.573, 0.484